Electron affinities of radicals (computed, isolated molecules, 298.15 K, machine-learned potential, ±1.8 kJ/mol)

radical,anion,electron affinity (kJ/mol)
C=CC=NC([O])=O,C=CC=NC(=O)[O-],349